Bonds broken and formed (calculated, isolated molecules, 298.15 K, bond dissociation enthalpies in kJ/mol, machine-learned potential, ±2 kJ/mol):

CC(C)(C)CC[N+](C)(C)[O-] + CCl -> CC(C)(C)C + C[N+](C)([O-])CCCl: ΔH -8.7 kJ/mol
  broken: C-C in CC(C)(C)CC[N+](C)(C)[O-] 358.8, C-Cl in CCl 349.7
  formed: C-C in CC(C)(C)C 366.4, C-Cl in C[N+](C)([O-])CCCl 350.8

CC[N+](C)(C)[O-] + S -> C[N+](C)([O-])CCS + [H][H]: ΔH 57.9 kJ/mol
  broken: C-H in CC[N+](C)(C)[O-] 425.1, S-H in S 380.5
  formed: C-S in C[N+](C)([O-])CCS 312.3, H-H in [H][H] 435.4